## Effects of one substituent (calculated, gas phase, 298.15 K, machine-learned potential, ±2 kJ/mol)

### Bond dissociation enthalpy

substituent	molecule	product	bond dissociation enthalpy (kJ/mol)
amino	NCc1ccc(N)cc1	NCc1[c]cc(N)cc1 + [H]	469.4
benzyl	NCc1ccc(Cc2ccccc2)cc1	NCc1[c]cc(Cc2ccccc2)cc1 + [H]	469.4
methoxy	COc1ccc(CN)cc1	COc1c[c]c(CN)cc1 + [H]	469.6
4-methylphenyl	Cc1ccc(-c2ccc(CN)cc2)cc1	Cc1ccc(-c2c[c]c(CN)cc2)cc1 + [H]	469.7
H	aminomethylbenzene, NCc1ccccc1	NCc1[c]cccc1 + [H]	470.1
4-fluorophenyl	NCc1ccc(-c2ccc(F)cc2)cc1	NCc1[c]cc(-c2ccc(F)cc2)cc1 + [H]	470.6
2-oxopropyl	CC(=O)Cc1ccc(CN)cc1	CC(=O)Cc1c[c]c(CN)cc1 + [H]	470.8
carbamoyl	NCc1ccc(C(N)=O)cc1	NCc1[c]cc(C(N)=O)cc1 + [H]	471.4
4-nitrophenyl	NCc1ccc(-c2ccc([N+](=O)[O-])cc2)cc1	NCc1[c]cc(-c2ccc([N+](=O)[O-])cc2)cc1 + [H]	471.5
mercapto	NCc1ccc(S)cc1	NCc1[c]cc(S)cc1 + [H]	471.6
nitro	NCc1ccc([N+](=O)[O-])cc1	NCc1[c]cc([N+](=O)[O-])cc1 + [H]	476.0

substituent	molecule	product	bond dissociation enthalpy (kJ/mol)
dihydroxyboryl	CC(=O)OC(C[SiH3])B(O)O	CC(=O)O[C](C[SiH3])B(O)O + [H]	369.4
cyano	CC(=O)OC(C#N)C[SiH3]	CC(=O)O[C](C#N)C[SiH3] + [H]	377.4
methylthio	CSC(C[SiH3])OC(C)=O	CS[C](C[SiH3])OC(C)=O + [H]	394.1
mercapto	CC(=O)OC(S)C[SiH3]	CC(=O)O[C](S)C[SiH3] + [H]	399.2
2-oxopropyl	CC(=O)CC(C[SiH3])OC(C)=O	CC(=O)C[C](C[SiH3])OC(C)=O + [H]	403.2
H	CC(=O)OCC[SiH3]	CC(=O)O[CH]C[SiH3] + [H]	404.6
isopropyl	CC(=O)OC(C[SiH3])C(C)C	CC(=O)O[C](C[SiH3])C(C)C + [H]	409.6

### Hydrogenation of the C#C bond to C=C with [H][H]

substituent	molecule	product	reaction enthalpy (kJ/mol)
chloro	ClCC#CCC1CC1	ClCC=CCC1CC1	-174.7
bromo	BrCC#CCC1CC1	BrCC=CCC1CC1	-173.7
acetoxy	CC(=O)OCC#CCC1CC1	CC(=O)OCC=CCC1CC1	-171.8
hydroxy	OCC#CCC1CC1	OCC=CCC1CC1	-170.8
acetamido	CC(=O)NCC#CCC1CC1	CC(=O)NCC=CCC1CC1	-169.2
carboxy	O=C(O)CC#CCC1CC1	O=C(O)CC=CCC1CC1	-168.7
methoxycarbonyl	COC(=O)CC#CCC1CC1	COC(=O)CC=CCC1CC1	-167.8
dimethylamino	CN(C)CC#CCC1CC1	CN(C)CC=CCC1CC1	-163.6
hydroxymethyl	OCCC#CCC1CC1	OCCC=CCC1CC1	-161.2
benzyl	C(#CCC1CC1)CCc1ccccc1	C(=CCC1CC1)CCc1ccccc1	-160.3
aminomethyl	NCCC#CCC1CC1	NCCC=CCC1CC1	-159.1
ethyl	CCCC#CCC1CC1	CCCC=CCC1CC1	-158.6